**Calculated electron affinities of radicals (gas phase, 298.15 K, ±1.8 kJ/mol)**

radical: anion | electron affinity (kJ/mol)
CC([O])(O)C(N)=O: CC([O-])(O)C(N)=O | 280.1
CC(O)(O)C([NH])=O: CC(O)(O)C([NH-])=O | 346.4
CC([O])(O)C=O: CC([O-])(O)C=O | 278.7
CC([O])(O)CCO: CC([O-])(O)CCO | 293.3
CC([O])(O)CF: CC([O-])(O)CF | 269.7
CC([O])(O)CO: CC([O-])(O)CO | 276.6
CC(O)(O)C[O]: CC(O)(O)C[O-] | 260.9
CC([O])(O)Cc1ccccc1: CC([O-])(O)Cc1ccccc1 | 258.4
CC([O])(O)F: CC([O-])(O)F | 319.5
CC([O])(O)O: CC([O-])(O)O | 291.2
[CH2]S(=O)(=O)C(C)(O)O: [CH2-]S(=O)(=O)C(C)(O)O | 254.9
CC([O])(O)[Si](C)(C)C: CC([O-])(O)[Si](C)(C)C | 187.6
CC([O])(O)c1ccc(C#N)cc1: CC([O-])(O)c1ccc(C#N)cc1 | 306.5